# Enthalpies of isomers, computed (gas phase, 298.15 K)

## C6H12N2O2 (±1.9 kJ/mol)

isomer: relative enthalpy (kJ/mol)
- CCNC(=O)CNC(C)=O: 0.0
- CC(=O)[C@@H](CN)CC(N)=O: 33.1
- CC(=O)NCC(=O)N(C)C: 34.9
- CN(C)C(=N)CCC(=O)O: 72.6
- CN(C)C(=O)CC(=O)CN: 104.2
- COC/C=N/CNC(C)=O: 170.6
- CO/C(CCN)=N/CC=O: 199.5
- CC(=O)N1CCN(O)CC1: 221.3

## C5H6N2O5 (±0.9 kJ/mol)

- NC(=O)[C@@H]1COC(=O)[C@H]1[N+](=O)[O-]: 0.0
- NC(=O)[C@@H]1COC(=O)[C@@H]1[N+](=O)[O-]: 9.5

## C8H18O3S (±0.9 kJ/mol)

- C[S@@](=O)[C@H](O)[C@@H](O)CC(C)(C)C: 0.0
- C[S@@](=O)[C@H](O)[C@H](O)CC(C)(C)C: 0.8
- C[S@@](=O)[C@@H](O)[C@H](O)CC(C)(C)C: 6.2
- C[S@@](=O)[C@@H](O)[C@@H](O)CC(C)(C)C: 8.9

## C6H8F3NO3 (±1 kJ/mol)

- COC[C@@H]1NC(=O)[C@H]1OC(F)(F)F: 0.0
- COC[C@@H]1NC(=O)[C@@H]1OC(F)(F)F: 0.6

## C14H30BN2O2P (±1.3 kJ/mol)

- CP(C)[C@@H]1CC[C@@H](NCC2(N)CCCC2)C[C@H]1B(O)O: 0.0
- CP(C)[C@@H]1CC[C@@H](NCC2(N)CCCC2)C[C@@H]1B(O)O: 4.8
- CP(C)[C@@H]1CC[C@H](NCC2(N)CCCC2)C[C@H]1B(O)O: 19.9
- CP(C)[C@@H]1CC[C@H](NCC2(N)CCCC2)C[C@@H]1B(O)O: 21.4

## C8H15NO2 (±0.9 kJ/mol)

- COC(=O)[C@@H]1CC[C@H]1N(C)C: 0.0
- COC(=O)[C@@H]1CC[C@@H]1N(C)C: 3.8

## C8H12F3NS (±1 kJ/mol)

- FC(F)(F)[C@@]12CCS[C@@H]1CCCN2: 0.0
- FC(F)(F)[C@@]12CCS[C@H]1CCCN2: 25.8

## C15H23N3S2 (±1.3 kJ/mol)

- C[C@@H](c1ccnc(C[C@@H]2C[C@@H](S)CS2)n1)[C@H]1CCNC1: 0.0
- C[C@@H](c1ccnc(C[C@@H]2C[C@H](S)CS2)n1)[C@@H]1CCNC1: 3.8
- C[C@@H](c1ccnc(C[C@@H]2C[C@H](S)CS2)n1)[C@H]1CCNC1: 5.5
- C[C@@H](c1ccnc(C[C@H]2C[C@@H](S)CS2)n1)[C@@H]1CCNC1: 5.9